Relaxed molecules: computed positions (Å); atoms in the order of the SMILES, hydrogens last

atom  x (Å)   y (Å)   z (Å)
C1    -0.675  -2.003  3.114
O2    -0.504  -1.989  1.694
C3    0.512   -1.217  1.263
O4    1.218   -0.594  2.015
C5    0.655   -1.277  -0.244
C6    1.690   -0.269  -0.735
C7    1.187   1.169   -0.632
C8    -0.150  1.366   -1.340
C9    -0.647  2.796   -1.190
C10   -1.174  0.365   -0.811
C11   -0.686  -1.071  -0.956
H12   -0.879  -0.999  3.480
H13   -1.519  -2.658  3.300
H14   0.220   -2.381  3.600
H15   1.005   -2.291  -0.454
H16   1.911   -0.500  -1.781
H17   2.616   -0.383  -0.172
H18   1.931   1.849   -1.051
H19   1.074   1.433   0.422
H20   -0.004  1.158   -2.407
H21   -1.594  2.942   -1.710
H22   0.074   3.508   -1.591
H23   -0.802  3.035   -0.137
H24   -1.369  0.585   0.246
H25   -2.124  0.491   -1.335
H26   -1.425  -1.773  -0.575
H27   -0.540  -1.293  -2.016

Bonds of each atom but hydrogen, with their lengths:
C1: O2 1.430, H12 1.088, H13 1.084, H14 1.086
O2: C1 1.430, C3 1.347
C3: O2 1.347, O4 1.205, C5 1.515
O4: C3 1.205
C5: C3 1.515, C6 1.526, C11 1.532, H15 1.093
C6: C5 1.526, C7 1.527, H16 1.094, H17 1.090
C7: C6 1.527, C8 1.526, H18 1.092, H19 1.092
C8: C7 1.526, C9 1.521, C10 1.527, H20 1.097
C9: C8 1.521, H21 1.090, H22 1.090, H23 1.091
C10: C8 1.527, C11 1.524, H24 1.097, H25 1.092
C11: C5 1.532, C10 1.524, H26 1.088, H27 1.093

Double bond: C3=O4

SMILES: COC(=O)[C@@H]1CC[C@H](C)CC1


atom  x (Å)   y (Å)   z (Å)
C1    -1.031  2.347   1.536
S2    0.377   1.229   1.436
C3    -0.198  0.248   0.024
O4    -1.380  -0.462  0.289
C5    0.918   -0.690  -0.418
O6    1.036   -1.681  0.585
C7    0.575   -1.323  -1.746
F8    1.561   -2.263  -2.041
H9    -1.115  2.945   0.630
H10   -0.855  3.006   2.382
H11   -1.946  1.783   1.699
H12   -0.435  0.943   -0.784
H13   -1.142  -1.145  0.926
H14   1.851   -0.127  -0.516
H15   1.597   -2.380  0.238
H16   -0.378  -1.844  -1.695
H17   0.566   -0.585  -2.545

Bonds of each atom but hydrogen, with their lengths:
C1: S2 1.801, H9 1.089, H10 1.087, H11 1.087
S2: C1 1.801, C3 1.813
C3: S2 1.813, O4 1.404, C5 1.523, H12 1.092
O4: C3 1.404, H13 0.964
C5: C3 1.523, O6 1.415, C7 1.511, H14 1.094
O6: C5 1.415, H15 0.961
C7: C5 1.511, F8 1.394, H16 1.087, H17 1.088
F8: C7 1.394

SMILES: CS[C@H](O)[C@@H](O)CF


atom  x (Å)   y (Å)   z (Å)
C1    -0.851  -1.232  -2.044
C2    -0.795  -0.464  -0.946
C3    -2.001  0.244   -0.406
C4    0.479   -0.310  -0.258
C5    0.671   0.424   0.849
C6    2.013   0.501   1.451
O7    3.008   -0.047  1.046
O8    2.015   1.282   2.554
H9    0.033   -1.732  -2.416
H10   -1.775  -1.376  -2.586
H11   -2.207  -0.066  0.619
H12   -2.878  0.029   -1.012
H13   -1.846  1.323   -0.394
H14   1.335   -0.827  -0.674
H15   -0.121  0.976   1.332
H16   2.921   1.276   2.883

Bonds of each atom but hydrogen, with their lengths:
C1: C2 1.341, H9 1.082, H10 1.081
C2: C1 1.341, C3 1.499, C4 1.456
C3: C2 1.499, H11 1.090, H12 1.087, H13 1.090
C4: C2 1.456, C5 1.342, H14 1.083
C5: C4 1.342, C6 1.473, H15 1.079
C6: C5 1.473, O7 1.206, O8 1.352
O7: C6 1.206
O8: C6 1.352, H16 0.964

Double bonds: C1=C2, C4=C5, C6=O7

SMILES: C=C(C)/C=C/C(=O)O


atom  x (Å)   y (Å)   z (Å)
O1    -1.725  2.851   -0.011
C2    -1.041  2.214   -0.760
C3    -1.394  0.871   -1.344
C4    -0.715  -0.226  -0.560
C5    0.445   -0.830  -1.038
C6    1.077   -1.823  -0.302
C7    0.551   -2.211  0.925
C8    1.201   -3.320  1.696
F9    0.703   -4.517  1.353
F10   2.519   -3.373  1.479
F11   1.017   -3.188  3.014
C12   -0.603  -1.611  1.416
C13   -1.231  -0.621  0.673
O14   0.203   2.597   -1.163
C15   0.649   3.825   -0.655
F16   0.173   4.834   -1.441
H17   -2.475  0.769   -1.288
H18   -1.078  0.841   -2.385
H19   0.857   -0.521  -1.988
H20   1.977   -2.289  -0.675
H21   -1.006  -1.913  2.372
H22   -2.125  -0.146  1.055
H23   0.286   3.978   0.355
H24   1.731   3.809   -0.729

Bonds of each atom but hydrogen, with their lengths:
O1: C2 1.198
C2: O1 1.198, C3 1.506, O14 1.363
C3: C2 1.506, C4 1.510, H17 1.087, H18 1.088
C4: C3 1.510, C5 1.392, C13 1.394
C5: C4 1.392, C6 1.388, H19 1.081
C6: C5 1.388, C7 1.390, H20 1.080
C7: C6 1.390, C8 1.499, C12 1.390
C8: C7 1.499, F9 1.341, F10 1.337, F11 1.337
F9: C8 1.341
F10: C8 1.337
F11: C8 1.337
C12: C7 1.390, C13 1.388, H21 1.081
C13: C4 1.394, C12 1.388, H22 1.082
O14: C2 1.363, C15 1.402
C15: O14 1.402, F16 1.365, H23 1.084, H24 1.085
F16: C15 1.365

Double bond: O1=C2
Aromatic bonds: C4:C5, C4:C13, C5:C6, C6:C7, C7:C12, C12:C13

SMILES: O=C(Cc1ccc(C(F)(F)F)cc1)OCF


atom  x (Å)   y (Å)   z (Å)
C1    1.792   1.500   0.960
C2    1.156   0.356   0.706
C3    0.105   0.217   -0.344
S4    -1.488  -0.295  0.405
C5    -1.778  1.049   1.454
C6    -2.898  1.219   2.180
C7    -3.978  0.291   2.137
N8    -4.853  -0.469  2.098
C9    0.438   -0.805  -1.446
C10   0.736   -2.199  -0.905
C11   1.603   -0.293  -2.287
H12   2.544   1.567   1.732
H13   1.579   2.397   0.392
H14   1.377   -0.528  1.292
H15   -0.066  1.185   -0.818
H16   -0.979  1.776   1.532
H17   -3.002  2.075   2.827
H18   -0.447  -0.866  -2.085
H19   1.650   -2.199  -0.310
H20   -0.074  -2.582  -0.286
H21   0.884   -2.893  -1.732
H22   1.385   0.686   -2.713
H23   1.806   -0.982  -3.106
H24   2.506   -0.207  -1.683

Bonds of each atom but hydrogen, with their lengths:
C1: C2 1.333, H12 1.080, H13 1.083
C2: C1 1.333, C3 1.492, H14 1.083
C3: C2 1.492, S4 1.833, C9 1.539, H15 1.091
S4: C3 1.833, C5 1.729
C5: S4 1.729, C6 1.346, H16 1.083
C6: C5 1.346, C7 1.425, H17 1.078
C7: C6 1.425, N8 1.160
N8: C7 1.160
C9: C3 1.539, C10 1.525, C11 1.525, H18 1.093
C10: C9 1.525, H19 1.091, H20 1.089, H21 1.090
C11: C9 1.525, H22 1.090, H23 1.089, H24 1.090

Double bonds: C1=C2, C5=C6
Triple bond: C7#N8

SMILES: C=C[C@H](S/C=C\C#N)C(C)C


atom  x (Å)   y (Å)   z (Å)
C1    -1.619  0.791   1.366
C2    -0.100  0.704   1.284
C3    0.526   2.064   1.571
C4    0.392   0.141   -0.062
O5    1.803   0.109   0.016
C6    -0.035  1.055   -1.157
N7    -0.396  1.744   -2.013
C8    -0.170  -1.258  -0.361
B9    0.377   -1.946  -1.674
O10   1.557   -1.515  -2.205
O11   -0.253  -2.978  -2.301
H12   -2.015  1.428   0.574
H13   -1.906  1.233   2.318
H14   -2.100  -0.183  1.299
H15   0.261   -0.014  2.025
H16   1.610   2.015   1.537
H17   0.190   2.802   0.840
H18   0.220   2.407   2.557
H19   2.130   -0.300  -0.793
H20   -1.260  -1.210  -0.406
H21   0.080   -1.889  0.498
H22   1.798   -1.981  -3.008
H23   -1.089  -3.223  -1.905

Bonds of each atom but hydrogen, with their lengths:
C1: C2 1.524, H12 1.091, H13 1.088, H14 1.088
C2: C1 1.524, C3 1.524, C4 1.540, H15 1.093
C3: C2 1.524, H16 1.086, H17 1.092, H18 1.088
C4: C2 1.540, O5 1.414, C6 1.489, C8 1.537
O5: C4 1.414, H19 0.964
C6: C4 1.489, N7 1.157
N7: C6 1.157
C8: C4 1.537, B9 1.580, H20 1.092, H21 1.095
B9: C8 1.580, O10 1.364, O11 1.362
O10: B9 1.364, H22 0.959
O11: B9 1.362, H23 0.957

Triple bond: C6#N7

SMILES: CC(C)[C@](O)(C#N)CB(O)O


atom  x (Å)   y (Å)   z (Å)
N1    2.204   -0.564  -2.220
C2    1.981   -1.319  -1.121
O3    1.900   -2.538  -1.182
C4    1.848   -0.571  0.187
C5    0.794   -1.190  1.101
O6    1.122   -2.523  1.448
C7    -0.625  -1.160  0.515
O8    -1.492  -1.802  1.429
C9    -1.104  0.245   0.286
C10   -1.083  0.801   -0.991
C11   -1.462  2.122   -1.204
C12   -1.873  2.885   -0.120
Cl13  -2.351  4.530   -0.371
C14   -1.917  2.349   1.160
C15   -1.532  1.028   1.357
H16   2.371   -1.028  -3.093
H17   2.292   0.432   -2.162
H18   2.813   -0.634  0.692
H19   1.625   0.482   0.016
H20   0.768   -0.627  2.036
H21   1.402   -2.947  0.621
H22   -0.616  -1.698  -0.441
H23   -1.001  -2.567  1.751
H24   -0.775  0.194   -1.834
H25   -1.453  2.553   -2.193
H26   -2.254  2.957   1.986
H27   -1.582  0.592   2.343

Bonds of each atom but hydrogen, with their lengths:
N1: C2 1.352, H16 1.003, H17 1.002
C2: N1 1.352, O3 1.223, C4 1.513
O3: C2 1.223
C4: C2 1.513, C5 1.526, H18 1.091, H19 1.090
C5: C4 1.526, O6 1.416, C7 1.536, H20 1.092
O6: C5 1.416, H21 0.971
C7: C5 1.536, O8 1.414, C9 1.502, H22 1.097
O8: C7 1.414, H23 0.964
C9: C7 1.502, C10 1.393, C15 1.394
C10: C9 1.393, C11 1.391, H24 1.083
C11: C10 1.391, C12 1.388, H25 1.079
C12: C11 1.388, Cl13 1.731, C14 1.388
Cl13: C12 1.731
C14: C12 1.388, C15 1.390, H26 1.080
C15: C9 1.394, C14 1.390, H27 1.079

Double bond: C2=O3
Aromatic bonds: C9:C10, C9:C15, C10:C11, C11:C12, C12:C14, C14:C15

SMILES: NC(=O)C[C@H](O)[C@@H](O)c1ccc(Cl)cc1


atom  x (Å)   y (Å)   z (Å)
C1    1.850   -1.429  -0.757
Si2   1.225   0.268   -0.343
C3    -0.564  0.534   -0.907
S4    -1.753  -0.340  0.131
C5    -1.850  0.887   1.439
O6    -1.024  -1.504  0.702
H7    1.735   -1.634  -1.822
H8    2.907   -1.519  -0.511
H9    1.286   -2.173  -0.199
H10   1.337   0.566   1.098
H11   2.005   1.294   -1.072
H12   -0.684  0.128   -1.914
H13   -0.832  1.591   -0.941
H14   -2.340  1.782   1.060
H15   -0.849  1.107   1.806
H16   -2.447  0.440   2.230

Bonds of each atom but hydrogen, with their lengths:
C1: Si2 1.855, H7 1.091, H8 1.089, H9 1.088
Si2: C1 1.855, C3 1.895, H10 1.476, H11 1.481
C3: Si2 1.895, S4 1.804, H12 1.092, H13 1.091
S4: C3 1.804, C5 1.796, O6 1.487
C5: S4 1.796, H14 1.088, H15 1.089, H16 1.087
O6: S4 1.487

Double bond: S4=O6

SMILES: C[SiH2]C[S@](C)=O